# Effects of one substituent, calculated (isolated molecules, 298.15 K, from a machine-learned potential, ±0.02 eV)

## Bond dissociation enthalpy

substituent,molecule,product,bond dissociation enthalpy (eV)
methylsulfonyl,CS(=O)(=O)CC#CCC=O,[CH2]S(C)(=O)=O + [C]#CCC=O,5.525
acetoxy,CC(=O)OCC#CCC=O,[CH2]OC(C)=O + [C]#CCC=O,5.274
vinyl,C=CCC#CCC=O,[CH2]C=C + [C]#CCC=O,4.791
hydroxy,O=CCC#CCO,[C]#CCC=O + [CH2]O,5.193
carbamoyl,NC(=O)CC#CCC=O,[CH2]C(N)=O + [C]#CCC=O,5.409
formyl,O=CCC#CCC=O,[CH2]C=O + [C]#CCC=O,5.058
phenyl,O=CCC#CCc1ccccc1,[C]#CCC=O + [CH2]c1ccccc1,4.860
methylthio,CSCC#CCC=O,[CH2]SC + [C]#CCC=O,5.057

## Deprotonation enthalpy

substituent,molecule,product,deprotonation enthalpy (eV)
methylsulfonyl,CC(C)(CS(C)(=O)=O)[N+](=O)[O-],CC(C)([CH-]S(C)(=O)=O)[N+](=O)[O-],15.162
carboxy,CC(C)(CC(=O)O)[N+](=O)[O-],CC(C)([CH-]C(=O)O)[N+](=O)[O-],15.324
methoxycarbonyl,COC(=O)CC(C)(C)[N+](=O)[O-],COC(=O)[CH-]C(C)(C)[N+](=O)[O-],15.538
carbamoyl,CC(C)(CC(N)=O)[N+](=O)[O-],CC(C)([CH-]C(N)=O)[N+](=O)[O-],15.629
formyl,CC(C)(CC=O)[N+](=O)[O-],CC(C)([CH-]C=O)[N+](=O)[O-],15.152
acetyl,CC(=O)CC(C)(C)[N+](=O)[O-],CC(=O)[CH-]C(C)(C)[N+](=O)[O-],15.285
nitro,CC(C)(C[N+](=O)[O-])[N+](=O)[O-],CC(C)([CH-][N+](=O)[O-])[N+](=O)[O-],14.854

substituent,molecule,product,deprotonation enthalpy (eV)
cyclopropyl,OC(CC1CC1)CC(F)(F)F,[O-]C(CC1CC1)CC(F)(F)F,15.819
methoxycarbonyl,COC(=O)CC(O)CC(F)(F)F,COC(=O)CC([O-])CC(F)(F)F,15.693
tert-butyl,CC(C)(C)CC(O)CC(F)(F)F,CC(C)(C)CC([O-])CC(F)(F)F,15.697
acetamido,CC(=O)NCC(O)CC(F)(F)F,CC(=O)NCC([O-])CC(F)(F)F,15.332
vinyl,C=CCC(O)CC(F)(F)F,C=CCC([O-])CC(F)(F)F,15.736
phenyl,OC(Cc1ccccc1)CC(F)(F)F,[O-]C(Cc1ccccc1)CC(F)(F)F,15.647
amino,NCC(O)CC(F)(F)F,NCC([O-])CC(F)(F)F,15.738
ethyl,CCCC(O)CC(F)(F)F,CCCC([O-])CC(F)(F)F,15.841